**Calculated conformers of COC(=O)C(F)(F)[C@]12CCCC[C@H]1CCC2 (isolated molecules, atoms numbered as in the SMILES, hydrogens last, from a machine-learned potential, ±0.4 kJ/mol)**

conformer: shape, ΔE (kJ/mol)
1: C1-O2-C3-O4 0°; O2-C3-C5-F6 33°; C3-C5-C8-C9 -59°; C5 on C8 axial; C16 on C8 equatorial; C14 on C13 axial, 0.00
2: C1-O2-C3-O4 0°; O2-C3-C5-F6 29°; C3-C5-C8-C9 172°; C5 on C8 axial; C16 on C8 equatorial; C14 on C13 axial, 1.87
3: C1-O2-C3-O4 0°; O2-C3-C5-F6 -22°; C3-C5-C8-C9 -178°; C5 on C8 axial; C16 on C8 equatorial; C14 on C13 axial, 2.63
4: C1-O2-C3-O4 -1°; O2-C3-C5-F6 140°; C3-C5-C8-C9 58°; C5 on C8 axial; C16 on C8 equatorial; C14 on C13 axial, 2.77
5: C1-O2-C3-O4 1°; O2-C3-C5-F6 -36°; C3-C5-C8-C9 62°; C5 on C8 axial; C16 on C8 equatorial; C14 on C13 axial, 4.18